## Reaction enthalpies from bond strengths, computed (gas phase, 298.15 K, bond dissociation enthalpies in kcal/mol, ±0.5 kcal/mol)

CC(=O)OC=CC(O)Br + [H][H] -> Br + CC(=O)OC=CCO: ΔH -9.7 kcal/mol
  broken: Br-C in CC(=O)OC=CC(O)Br 51.4, H-H in [H][H] 104.1
  formed: Br-H in Br 87.2, C-H in CC(=O)OC=CCO 78.0

O=C(O)c1cc([N+](=O)[O-])n[nH]1 + N -> NO + O=Cc1cc([N+](=O)[O-])n[nH]1: ΔH 62.1 kcal/mol
  broken: O-C in O=C(O)c1cc([N+](=O)[O-])n[nH]1 111.5, N-H in N 107.2
  formed: O-N in NO 63.6, C-H in O=Cc1cc([N+](=O)[O-])n[nH]1 93.0